Reaction energies (computed, isolated molecules, 298.15 K, machine-learned potential, ±3 kJ/mol)

reaction: type, ΔH (kJ/mol), ΔG (kJ/mol)
- C#CCC(O)CC(C)C + ClCl ⇌ C#CCC(O)CC(C)(C)Cl + Cl: chlorination of a saturated carbon, -135.1, -130.2
- C#CCC(O)CC(C)C + [H][H] ⇌ C=CCC(O)CC(C)C: hydrogenation of the C#C bond to C=C, -161.8, -124.4